# Electron affinities of radicals (calculated, isolated molecules, 298.15 K, machine-learned potential, ±0.4 kcal/mol)

radical: anion | electron affinity (kcal/mol)
C=CB[CH]C#N: C=CB[CH-]C#N | 68.8
[O]CN1CCCO1: [O-]CN1CCCO1 | 53.9
[C]#Cc1ncccc1N: [C-]#Cc1ncccc1N | 75.2
C#Cc1ncccc1[NH]: C#Cc1ncccc1[NH-] | 49.7
[O]OCCCF: [O-]OCCCF | 35.7